**Geometry, calculated (gas phase, Å, at the energy minimum)**

22
C8H12O2
H 1.658 -1.683 -0.015
H -2.772 1.240 -0.680
C 0.095 -1.276 1.403
H -2.290 -1.246 -0.858
C 1.487 -1.717 1.059
H 0.253 1.559 -0.453
H -2.288 0.261 -2.917
C -0.774 1.853 -0.233
C 2.535 -0.878 1.742
H -0.575 0.624 -2.698
C -0.776 -0.907 0.499
H -0.895 1.847 0.849
C -1.629 -0.510 -0.410
H -0.174 -1.250 2.452
C -1.585 0.935 -2.427
H 4.380 -0.597 1.760
C -1.754 0.909 -0.910
H 1.663 -2.750 1.371
O 2.342 -0.071 2.611
H -1.748 1.940 -2.816
O 3.767 -1.155 1.265
H -0.920 2.872 -0.593

Structure: CC(C)C=C=CCC(=O)O

23
C8H14O
H 0.436 -1.280 -1.313
C -0.596 0.559 -1.822
C -0.094 -0.973 2.566
H -1.250 2.017 -0.284
H 1.863 -0.327 3.160
H 0.497 2.414 -2.138
C -1.137 0.154 0.594
H -1.271 -1.497 -1.684
H -1.405 0.852 -2.498
C -0.377 -0.940 -1.958
H 1.501 1.070 -1.594
O 1.807 -0.361 1.151
H 0.189 -2.024 2.467
C -1.026 0.965 -0.431
H 0.865 0.947 2.454
H 1.234 -0.037 0.452
C 0.654 1.339 -2.227
H 0.925 1.120 -3.260
H -0.115 -1.189 -2.985
C -1.217 -0.671 1.607
H -0.462 -0.842 3.587
H -2.159 -1.182 1.778
C 1.140 -0.110 2.376

Structure: CC(C)C=C=CCCO

29
C13H16
C 2.345 -1.286 -0.168
H -2.216 3.007 0.540
C -1.929 2.004 0.825
C -2.099 -1.506 -0.611
H 2.298 2.128 -0.767
C 0.006 -0.839 -1.764
C 2.344 1.225 -0.157
H -1.056 2.613 2.692
C -1.852 -0.364 0.332
H 0.871 0.879 -2.497
C 2.254 -0.032 -1.022
H 1.524 -1.314 0.549
H -3.047 -1.362 -1.135
H -2.715 1.112 -0.961
C -1.276 1.784 2.034
H -2.196 -2.437 -0.048
H -0.913 -1.579 1.826
C -0.913 0.491 2.393
C 0.986 0.024 -1.837
C -0.995 -1.673 -1.634
H -0.408 0.311 3.332
H 2.291 -2.187 -0.777
H 3.095 -0.023 -1.723
C -1.200 -0.573 1.545
H -1.060 -2.535 -2.289
H 1.513 1.252 0.549
C -2.213 0.937 -0.018
H 3.278 1.241 0.405
H 3.283 -1.299 0.387

Structure: CC(C)C=C=CCc1ccccc1

27
C12H14O
H 0.278 -0.559 3.312
H -2.659 -2.174 -1.361
C -1.305 1.442 -1.211
C -0.620 0.459 -1.910
H -0.537 -1.587 -2.520
C 1.775 -0.285 -0.843
H 2.679 1.462 1.233
C -2.981 -0.187 -0.614
O 0.542 0.808 -2.573
C -2.281 -1.163 -1.317
C -1.096 -0.844 -1.970
H 1.795 -2.069 0.197
H -3.904 -0.438 -0.112
C 1.668 -0.410 1.655
C 1.749 1.106 1.674
H 0.294 -1.985 2.269
H -3.036 1.877 -0.025
H -0.906 2.445 -1.187
H 1.687 1.474 2.698
C 1.776 -0.983 0.264
H -0.490 -0.502 1.718
H 2.575 0.764 -2.491
H 0.922 1.538 1.108
H 2.497 -0.818 2.242
C 0.359 -0.897 2.279
C -2.493 1.114 -0.565
C 1.711 0.413 -1.948

Structure: CC(C)C=C=COc1ccccc1

18
C6H9NO2
H -1.286 -1.009 -2.472
H 2.586 -0.024 2.017
C 2.142 0.311 1.095
O 2.099 2.160 -0.295
C 0.475 -1.000 -0.426
H 0.876 -1.624 -1.218
C 1.318 -0.356 0.332
O 3.337 2.208 1.491
H -2.676 -0.357 -1.600
C -1.587 -0.379 -1.635
H -2.548 0.014 0.907
H -1.082 -0.400 1.800
C -1.461 -0.023 0.852
H -1.228 0.633 -1.824
H -1.093 0.995 0.720
C -1.025 -0.898 -0.312
H -1.399 -1.914 -0.156
N 2.552 1.664 0.724

Structure: CC(C)C=C=C[N+](=O)[O-]

23
C10H12O
H -4.471 1.724 2.180
C -0.508 -0.437 -1.130
H 2.759 0.527 -0.164
H 0.846 0.013 -2.615
H 1.211 -1.173 0.980
C 0.679 -0.500 -1.672
C 1.530 -1.906 0.237
H -2.200 3.220 2.438
C 3.022 -0.234 -0.899
H 3.263 0.269 -1.836
H 2.179 -1.976 -1.800
H -0.394 2.000 0.767
C -2.066 0.663 0.390
C -1.415 1.719 0.954
C -2.356 2.352 1.823
H 2.403 -2.428 0.627
H 3.916 -0.751 -0.551
C -1.690 -0.368 -0.559
H 0.723 -2.627 0.114
H -2.447 -1.108 -0.788
C -3.503 1.636 1.723
O -3.347 0.602 0.855
C 1.867 -1.218 -1.075

Structure: CC(C)C=C=Cc1ccco1